## Calculated isomers (isolated molecules, 298.15 K)

### C11H11N3O4S (±1.2 kJ/mol)

isomer	ΔH relative to the lowest isomer listed (kJ/mol)
NS(=O)(=O)[C@@H]1C[C@@H]1C(=O)Nc1nc2ccccc2o1	16.4
NS(=O)(=O)[C@@H]1C[C@H]1C(=O)Nc1nc2ccccc2o1	0.0

### C10H16N6O2 (±1.2 kJ/mol)

isomer	ΔH relative to the lowest isomer listed (kJ/mol)
CO[C@@H]1CN(C#N)CO[C@H]1CCCc1nn[nH]n1	0.7
CO[C@@H]1CN(C#N)CO[C@@H]1CCCc1nn[nH]n1	0.0

### C11H15F3N4OS (±1.3 kJ/mol)

isomer	ΔH relative to the lowest isomer listed (kJ/mol)
CN(c1ncn[nH]1)[C@@H]1C[C@H]2CS[C@@H](OC(F)(F)F)C[C@@H]21	25.5
CN(c1ncn[nH]1)[C@@H]1C[C@@H]2CS[C@H](OC(F)(F)F)C[C@H]21	11.9
CN(c1ncn[nH]1)[C@@H]1C[C@@H]2CS[C@@H](OC(F)(F)F)C[C@@H]21	0.0
CN(c1ncn[nH]1)[C@@H]1C[C@@H]2CS[C@@H](OC(F)(F)F)C[C@H]21	21.3

### C9H20OSi2 (±2 kJ/mol)

isomer	ΔH relative to the lowest isomer listed (kJ/mol)
C=C[C@@H]([SiH3])OC/C=C/[Si](C)(C)C	8.7
C=C[C@@H](OC/C=C/[SiH3])[Si](C)(C)C	0.0

### C10H13N5O2 (±1.1 kJ/mol)

isomer	ΔH relative to the lowest isomer listed (kJ/mol)
O=C(N[C@@H]1N[C@H]2NCC[C@@H]2O1)c1ccnnc1	83.8
O=C(N[C@@H]1N[C@@H]2NCC[C@H]2O1)c1ccnnc1	80.9
O=C(N[C@@H]1N[C@@H]2NCC[C@@H]2O1)c1ccnnc1	0.0
O=C(N[C@@H]1N[C@H]2NCC[C@H]2O1)c1ccnnc1	1.4

### C14H14O2 (±1.1 kJ/mol)

isomer	ΔH relative to the lowest isomer listed (kJ/mol)
C=CO[C@@H](/C=C\C#CC)Oc1ccccc1	0.0
C=CO[C@@H](/C=C/C#CC)Oc1ccccc1	2.0

### C15H13F (±1.1 kJ/mol)

isomer	ΔH relative to the lowest isomer listed (kJ/mol)
Cc1ccc(/C=C/c2ccc(F)cc2)cc1	0.0
Cc1ccc(/C=C\c2ccc(F)cc2)cc1	12.0

### C8H11NO2 (±0.9 kJ/mol)

isomer	ΔH relative to the lowest isomer listed (kJ/mol)
COC[C@@H](C=O)/C=C\CC#N	3.7
COC[C@@H](C=O)/C=C/CC#N	0.0